# Proton affinities (calculated, isolated molecules, 298.15 K, ±3 kJ/mol)

## C[Si](C)(C)c1cc(F)c(CC(=O)c2onc3ncccc23)cn1

| ion formed | atom | proton affinity (kJ/mol) |
| --- | --- | --- |
| C[Si](C)(C)c1cc(F)c(CC(=O)c2onc3ncccc23)c[nH+]1 | N | 967.6 |
| C[Si](C)(C)c1cc(F)c(CC(=O)c2onc3[nH+]cccc23)cn1 | N | 901.3 |
| C[Si](C)(C)c1cc(F)c(CC(=O)c2o[nH+]c3ncccc23)cn1 | N | 872.5 |
| C[Si](C)(C)c1cc(F)c(CC(=[OH+])c2onc3ncccc23)cn1 | O | 845.5 |

## COC(=O)CC(O)C(=O)NCCO

| ion formed | atom | proton affinity (kJ/mol) |
| --- | --- | --- |
| COC(=O)CC(O)C(=[OH+])NCCO | O | 938.8 |